## Tautomeric equilibria (computed, isolated molecules, 298.15 K, from a machine-learned potential, ±0.016 eV)

tautomer A	tautomer B	ΔH (A to B) (eV)	ΔG (A to B) (eV)
CSCC(=O)C=CO	CSCC(=O)CC=O	0.176	0.130
CSCC(=O)C=CO	CSCC(O)=CC=O	0.068	0.077
CSCC(=O)C=CO	CSC=C(O)CC=O	0.452	0.401
CSCC(=O)C=CO	CSC=C(O)C=CO	0.678	0.667
C#CCC(=O)C=CC	C#CCC(=O)CC=C	0.176	0.171
C#CCC(=O)C=CC	C#CCC(O)=CC=C	0.403	0.423
C#CCC(=O)C=CC	C#CC=C(O)C=CC	0.032	0.054
C#CCC(=O)C=CC	C#CC=C(O)CC=C	0.282	0.296
c1noc2c1SCN2	C1=C2SCN=C2ON1	0.213	0.210
c1noc2c1SCN2	C1=NOC2=NCSC12	0.158	0.161
CCC=COC(C)=O	C=C(O)OC=CCC	1.116	1.142